**Computed bonds broken and formed (gas phase, 298.15 K, bond dissociation enthalpies in kJ/mol, ±2 kJ/mol)**

O=CC1CN(S)CCO1 + F -> FC1CN(S)CCO1 + C=O
Broken: C-C in O=CC1CN(S)CCO1 335.4, F-H in F 570.3
Formed: C-F in FC1CN(S)CCO1 490.8, C-H in C=O 368.5
ΔH = 905.7 - 859.3 = 46.4 kJ/mol

O=CN1CCOC(C(=O)O)C1 + Br -> O=C(O)Br + O=CN1CCOCC1
Broken: C-C in O=CN1CCOC(C(=O)O)C1 370.4, Br-H in Br 364.7
Formed: C-Br in O=C(O)Br 287.7, C-H in O=CN1CCOCC1 407.2
ΔH = 735.1 - 694.9 = 40.2 kJ/mol